A distorted molecule, computed positions (Å) and forces (eV/Å, ±0.009). Atoms in the order of the SMILES, hydrogens last

CP(C)C1=NNCC1:

Energy above the relaxed shape: 0.357 eV

19
positions, forces
C -0.130 0.699 2.211 1.611 2.033 -0.262
P -0.514 1.502 0.555 -0.534 -0.492 1.112
C -2.335 1.070 0.502 1.336 0.556 2.033
C 0.182 0.210 -0.496 -1.179 -0.222 -0.066
N -0.559 -0.442 -1.330 -0.038 0.414 -0.116
N 0.278 -1.170 -2.201 -0.170 0.251 0.666
C 1.515 -1.389 -1.456 1.942 1.447 -2.347
C 1.631 -0.080 -0.644 0.724 0.106 -0.974
H 0.975 0.674 2.357 -0.673 0.193 -0.101
H -0.542 1.327 3.006 0.004 -0.173 -0.110
H -0.453 -0.289 2.299 -0.873 -1.564 0.002
H -2.453 0.016 0.648 -0.186 -0.578 0.039
H -2.675 1.362 -0.428 -0.975 0.488 -1.873
H -2.859 1.639 1.302 0.414 -0.363 -0.561
H -0.205 -2.011 -2.462 -0.107 -0.262 -0.074
H 1.493 -2.223 -0.824 -0.208 -1.354 1.052
H 2.350 -1.518 -2.222 -0.897 0.122 1.199
H 2.173 -0.206 0.302 -0.078 0.202 -0.361
H 2.071 0.745 -1.276 -0.115 -0.805 0.744